Calculated torsional energies of C[P@@H][N+](=O)[O-] (isolated molecules, the rest relaxed at each angle, atoms numbered as in the SMILES, hydrogens last, from a machine-learned potential, ±0.004 eV)

| C1-P2-N3-O4 angle (degrees) | torsional energy (eV) |
| --- | --- |
| -120 | 0.133 |
| -60 | 0.027 |
| 0 | 0.040 |
| 60 | 0.133 |
| 120 | 0.033 |
| 180 | 0.037 |